Calculated tautomeric equilibria (isolated molecules, 298.15 K, from a machine-learned potential, ±2 kJ/mol):

tautomer A: tautomer B, ΔH (A to B) (kJ/mol), ΔG (A to B) (kJ/mol)
COC(=O)C=C(O)NCS(C)(=O)=O: COC(=O)CC(=O)NCS(C)(=O)=O, -40, -43
COC(=O)CC(O)=NCS(C)(=O)=O: COC(=O)CC(=O)NCS(C)(=O)=O, -48, -52
COC(O)=CC(=O)NCS(C)(=O)=O: COC(=O)CC(=O)NCS(C)(=O)=O, -41, -44
COC(O)=CC(O)=NCS(C)(=O)=O: COC(=O)CC(=O)NCS(C)(=O)=O, -90, -95